Conformers of N#C/C=C/OC[SiH3] (calculated, isolated molecules, atoms numbered as in the SMILES, hydrogens last, ±0.4 kJ/mol)

conformer: shape | relative energy (kJ/mol)
1: C3-C4-O5-C6 0°; C4-O5-C6-Si7 180° | 0.00
2: C3-C4-O5-C6 0°; C4-O5-C6-Si7 83° | 5.82
3: C3-C4-O5-C6 -180°; C4-O5-C6-Si7 180° | 7.51
4: C3-C4-O5-C6 169°; C4-O5-C6-Si7 -86° | 10.93